# Bonds broken and formed (computed, isolated molecules, 298.15 K, bond dissociation enthalpies in kcal/mol, from a machine-learned potential, ±0.6 kcal/mol)

NC(=O)c1cccc(C=CCS)c1 + F -> NC(=O)c1cccc(C=CCF)c1 + S: ΔH 8.8 kcal/mol
  broken: C-S in NC(=O)c1cccc(C=CCS)c1 56.2, F-H in F 136.3
  formed: C-F in NC(=O)c1cccc(C=CCF)c1 92.8, S-H in S 90.9

NCCC=Cc1cccc(Br)c1 + Br -> NCBr + CC=Cc1cccc(Br)c1: ΔH 0.2 kcal/mol
  broken: C-C in NCCC=Cc1cccc(Br)c1 64.1, Br-H in Br 87.2
  formed: C-Br in NCBr 68.1, C-H in CC=Cc1cccc(Br)c1 83.0